Bond strengths, calculated (isolated molecules, 298.15 K, some bonds left out, from a machine-learned potential, ±0.5 kcal/mol)

COCOC(=O)C(O)C1CC1:

| bond | radicals formed | bond dissociation enthalpy (kcal/mol) |
| --- | --- | --- |
| C-O | [CH3] + [O]COC(=O)C(O)C1CC1 | 83.3 |
| C-O | C[O] + [CH2]OC(=O)C(O)C1CC1 | 89.6 |
| C-O | COC[O] + O=[C]C(O)C1CC1 | 98.9 |
| C-C | COCO[C]=O + O[CH]C1CC1 | 88.4 |
| C-O | COCOC(=O)[CH]C1CC1 + [OH] | 86.9 |
| C-C | COCOC(=O)[CH]O + [CH]1CC1 | 85.3 |
| C-H | [CH2]OCOC(=O)C(O)C1CC1 + [H] | 99.4 |
| C-H | CO[CH]OC(=O)C(O)C1CC1 + [H] | 98.7 |
| C-H | COCOC(=O)[C](O)C1CC1 + [H] | 80.7 |
| O-H | COCOC(=O)C([O])C1CC1 + [H] | 111.1 |
| C-H | COCOC(=O)C(O)[C]1CC1 + [H] | 108.2 |
| C-H | COCOC(=O)C(O)C1[CH]C1 + [H] | 109.0 |

CC(=O)CC(S)CCCc1ccccc1:

| bond | radicals formed | bond dissociation enthalpy (kcal/mol) |
| --- | --- | --- |
| C-C | [CH3] + O=[C]CC(S)CCCc1ccccc1 | 85.5 |
| C-C | C[C]=O + [CH2]C(S)CCCc1ccccc1 | 83.3 |
| C-C | [CH2]C(C)=O + S[CH]CCCc1ccccc1 | 77.9 |
| C-S | CC(=O)C[CH]CCCc1ccccc1 + [SH] | 74.3 |
| C-C | CC(=O)C[CH]S + [CH2]CCc1ccccc1 | 84.8 |
| C-C | [CH2]C(S)CC(C)=O + [CH2]Cc1ccccc1 | 89.6 |
| C-C | [CH2]CC(S)CC(C)=O + [CH2]c1ccccc1 | 77.2 |
| C-C | [CH2]CCC(S)CC(C)=O + [c]1ccccc1 | 103.1 |
| C-H | [CH2]C(=O)CC(S)CCCc1ccccc1 + [H] | 96.4 |
| C-H | CC(=O)[CH]C(S)CCCc1ccccc1 + [H] | 90.8 |
| C-H | CC(=O)C[C](S)CCCc1ccccc1 + [H] | 92.7 |
| S-H | CC(=O)CC([S])CCCc1ccccc1 + [H] | 87.8 |
| C-H | CC(=O)CC(S)[CH]CCc1ccccc1 + [H] | 97.2 |
| C-H | CC(=O)CC(S)C[CH]Cc1ccccc1 + [H] | 97.3 |
| C-H | CC(=O)CC(S)CC[CH]c1ccccc1 + [H] | 87.2 |
| C-H | CC(=O)CC(S)CCCc1[c]cccc1 + [H] | 112.4 |
| C-H | CC(=O)CC(S)CCCc1c[c]ccc1 + [H] | 112.3 |
| C-H | CC(=O)CC(S)CCCc1cc[c]cc1 + [H] | 112.9 |

CS(=O)(=O)C1CCCC(Br)N1:

| bond | radicals formed | bond dissociation enthalpy (kcal/mol) |
| --- | --- | --- |
| C-S | [CH3] + O=[S](=O)C1CCCC(Br)N1 | 72.3 |
| C-S | C[S](=O)=O + BrC1CCC[CH]N1 | 66.1 |
| C-Br | CS(=O)(=O)C1CCC[CH]N1 + [Br] | 69.1 |
| C-H | [CH2]S(=O)(=O)C1CCCC(Br)N1 + [H] | 104.4 |
| C-H | CS(=O)(=O)C1C[CH]CC(Br)N1 + [H] | 100.3 |
| C-H | CS(=O)(=O)C1CCC[C](Br)N1 + [H] | 96.6 |
| N-H | CS(=O)(=O)C1CCCC(Br)[N]1 + [H] | 100.6 |

CC(C)(C)CC(=O)CC1CC1:

| bond | radicals formed | bond dissociation enthalpy (kcal/mol) |
| --- | --- | --- |
| C-C | [CH3] + C[C](C)CC(=O)CC1CC1 | 86.0 |
| C-C | C[C](C)C + [CH2]C(=O)CC1CC1 | 80.6 |
| C-C | [CH2]C(C)(C)C + O=[C]CC1CC1 | 83.3 |
| C-C | CC(C)(C)C[C]=O + [CH2]C1CC1 | 79.5 |
| C-C | [CH2]C(=O)CC(C)(C)C + [CH]1CC1 | 92.4 |
| C-H | [CH2]C(C)(C)CC(=O)CC1CC1 + [H] | 102.5 |
| C-H | CC(C)(C)[CH]C(=O)CC1CC1 + [H] | 92.6 |
| C-H | CC(C)(C)CC(=O)[CH]C1CC1 + [H] | 87.5 |
| C-H | CC(C)(C)CC(=O)C[C]1CC1 + [H] | 106.7 |
| C-H | CC(C)(C)CC(=O)CC1[CH]C1 + [H] | 108.7 |

CC(NC(=O)c1ccccc1)N(C)C:

| bond | radicals formed | bond dissociation enthalpy (kcal/mol) |
| --- | --- | --- |
| C-C | [CH3] + CN(C)[CH]NC(=O)c1ccccc1 | 83.1 |
| C-N | C[CH]N(C)C + [NH]C(=O)c1ccccc1 | 90.2 |
| C-N | CC([NH])N(C)C + O=[C]c1ccccc1 | 97.2 |
| C-C | CC(N[C]=O)N(C)C + [c]1ccccc1 | 100.4 |
| C-N | C[CH]NC(=O)c1ccccc1 + C[N]C | 75.2 |
| C-N | C[N]C(C)NC(=O)c1ccccc1 + [CH3] | 78.4 |
| C-H | [CH2]C(NC(=O)c1ccccc1)N(C)C + [H] | 101.6 |
| C-H | C[C](NC(=O)c1ccccc1)N(C)C + [H] | 93.1 |
| N-H | CC([N]C(=O)c1ccccc1)N(C)C + [H] | 105.6 |
| C-H | CC(NC(=O)c1[c]cccc1)N(C)C + [H] | 110.6 |
| C-H | CC(NC(=O)c1c[c]ccc1)N(C)C + [H] | 112.7 |
| C-H | CC(NC(=O)c1cc[c]cc1)N(C)C + [H] | 112.8 |
| C-H | [CH2]N(C)C(C)NC(=O)c1ccccc1 + [H] | 94.1 |

Cc1ccc(C2=CC2C#N)cc1:

| bond | radicals formed | bond dissociation enthalpy (kcal/mol) |
| --- | --- | --- |
| C-C | [CH3] + N#CC1C=C1c1cc[c]cc1 | 103.9 |
| C-C | Cc1cc[c]cc1 + N#CC1[C]=C1 | 121.2 |
| C-C | Cc1ccc(C2=C[CH]2)cc1 + [C]#N | 121.4 |
| C-H | [CH2]c1ccc(C2=CC2C#N)cc1 + [H] | 88.4 |
| C-H | Cc1[c]cc(C2=CC2C#N)cc1 + [H] | 112.8 |
| C-H | Cc1c[c]c(C2=CC2C#N)cc1 + [H] | 113.5 |
| C-H | Cc1ccc(C2=[C]C2C#N)cc1 + [H] | 111.0 |
| C-H | Cc1ccc(C2=C[C]2C#N)cc1 + [H] | 94.9 |

CCOC1CCCCC1SC:

| bond | radicals formed | bond dissociation enthalpy (kcal/mol) |
| --- | --- | --- |
| C-C | [CH3] + [CH2]OC1CCCCC1SC | 86.7 |
| C-O | [CH2]C + CSC1CCCCC1[O] | 84.8 |
| C-O | CC[O] + CSC1[CH]CCCC1 | 86.4 |
| C-S | CCOC1[CH]CCCC1 + C[S] | 73.0 |
| C-S | CCOC1CCCCC1[S] + [CH3] | 73.6 |
| C-H | [CH2]COC1CCCCC1SC + [H] | 102.6 |
| C-H | C[CH]OC1CCCCC1SC + [H] | 94.8 |
| C-H | CCO[C]1CCCCC1SC + [H] | 93.9 |
| C-H | CCOC1[CH]CCCC1SC + [H] | 99.4 |
| C-H | CCOC1C[CH]CCC1SC + [H] | 99.1 |
| C-H | CCOC1CC[CH]CC1SC + [H] | 99.1 |
| C-H | CCOC1CCC[CH]C1SC + [H] | 99.1 |
| C-H | CCOC1CCCC[C]1SC + [H] | 93.6 |
| C-H | [CH2]SC1CCCCC1OCC + [H] | 93.9 |

CN(C)C(O)Cl:

| bond | radicals formed | bond dissociation enthalpy (kcal/mol) |
| --- | --- | --- |
| C-N | [CH3] + C[N]C(O)Cl | 82.6 |
| C-N | C[N]C + O[CH]Cl | 84.9 |
| C-O | CN(C)[CH]Cl + [OH] | 97.1 |
| C-Cl | CN(C)[CH]O + [Cl] | 85.6 |
| C-H | [CH2]N(C)C(O)Cl + [H] | 95.0 |
| C-H | CN(C)[C](O)Cl + [H] | 95.4 |